A relaxed molecule: calculated positions (Å); atoms in the order of the SMILES, hydrogens last

{"atoms": ["C", "C", "O", "N", "C", "C", "C", "C", "C", "C", "C", "O", "O", "C", "H", "H", "H", "H", "H", "H", "H", "H", "H", "H", "H"],
 "positions": [[-1.23, 3.59, -2.16], [-1.55, 2.61, -1.06], [-2.56, 2.7, -0.39], [-0.59, 1.65, -0.87], [-0.55, 0.63, 0.1], [-1.6, 0.36, 0.98], [-1.46, -0.68, 1.89], [-0.3, -1.45, 1.93], [0.75, -1.17, 1.06], [2.02, -1.99, 1.09], [2.2, -2.7, -0.23], [2.7, -2.21, -1.21], [1.71, -3.95, -0.2], [0.62, -0.13, 0.15], [-0.6, 3.16, -2.93], [-2.16, 3.93, -2.6], [-0.72, 4.45, -1.73], [0.2, 1.69, -1.48], [-2.49, 0.96, 0.94], [-2.27, -0.89, 2.56], [-0.22, -2.26, 2.64], [2.88, -1.34, 1.23], [1.97, -2.72, 1.9], [1.83, -4.31, -1.09], [1.43, 0.07, -0.54]]}

Bonds of each atom but hydrogen, with their lengths:
C1: C2 1.51, H15 1.08, H16 1.08, H17 1.09
C2: C1 1.51, O3 1.22, N4 1.37
O3: C2 1.22
N4: C2 1.37, C5 1.41, H18 1.00
C5: N4 1.41, C6 1.40, C14 1.40
C6: C5 1.40, C7 1.39, H19 1.07
C7: C6 1.39, C8 1.39, H20 1.07
C8: C7 1.39, C9 1.39, H21 1.08
C9: C8 1.39, C10 1.51, C14 1.39
C10: C9 1.51, C11 1.51, H22 1.09, H23 1.09
C11: C10 1.51, O12 1.20, O13 1.34
O12: C11 1.20
O13: C11 1.34, H24 0.97
C14: C5 1.40, C9 1.39, H25 1.08

Double bonds: C2=O3, C11=O12
Aromatic bonds: C5:C6, C5:C14, C6:C7, C7:C8, C8:C9, C9:C14

SMILES: CC(=O)Nc1cccc(CC(=O)O)c1